Enthalpies of isomers (computed, gas phase, 298.15 K)

C16H19N4OPS (±1.4 kJ/mol):

isomer	enthalpy above the lowest of these (kJ/mol)
C#Cc1cccc(S[C@H](/C=N/OP(C)C)c2cc[nH]c2NN)c1	0.0
C#Cc1cccc(S[C@H](/C=N\OP(C)C)c2cc[nH]c2NN)c1	7.6

C8H15NOS2 (±0.9 kJ/mol):

isomer	enthalpy above the lowest of these (kJ/mol)
C1CSC[C@H]2COCN[C@@H]2SC1	0.0
C1CSC[C@H]2COCN[C@H]2SC1	2.2

C9H12F3NO (±3 kJ/mol):

isomer	enthalpy above the lowest of these (kJ/mol)
CC(=O)N[C@H]1C=CCC[C@@H]1C(F)(F)F	0.0
CC(C)(C)c1ccc(OC(F)(F)F)[nH]1	42.1
C=CC/C=C\N[C@H](C=C)OC(F)(F)F	208.3
C=C[C@H](N/C=C\C1CC1)OC(F)(F)F	231.4

C11H14FNO2 (±3 kJ/mol):

isomer	enthalpy above the lowest of these (kJ/mol)
O=C(Cc1ccc(F)cc1)NCCCO	0.0
O=C(CCCO)NCc1ccc(F)cc1	6.7
CN(CCO)C(=O)Cc1ccc(F)cc1	33.1
COc1ccc(CC(=O)NCCF)cc1	33.2
CN(COc1ccccc1)C(=O)CCF	59.8
COCN(C)C(=O)Cc1ccc(F)cc1	64.5

C8H12N2 (±0.8 kJ/mol):

isomer	enthalpy above the lowest of these (kJ/mol)
N#CC/C(=C\CN)C1CC1	0.0
N#CC/C(=C/CN)C1CC1	0.9

C4H5ClO2 (±1.4 kJ/mol):

isomer	enthalpy above the lowest of these (kJ/mol)
O=C(O)/C=C/CCl	0.0
O=C(O)[C@H]1C[C@@H]1Cl	27.3
O=C1OC[C@H]1CCl	45.0
O=C(Cl)C[C@H]1CO1	112.1
CC(=O)[C@H]1O[C@@H]1Cl	130.5

C19H26N4S (±1.4 kJ/mol):

isomer	enthalpy above the lowest of these (kJ/mol)
N[C@]1(Sc2ccc3cccnc3n2)NCCC[C@H]2CCCCC[C@@H]21	0.0
N[C@]1(Sc2ccc3cccnc3n2)NCCC[C@@H]2CCCCC[C@@H]21	2.6
N[C@]1(Sc2ccc3cccnc3n2)NCCC[C@@H]2CCCCC[C@H]21	8.8
N[C@]1(Sc2ccc3cccnc3n2)NCCC[C@H]2CCCCC[C@H]21	20.0

C8H15FO (±1.9 kJ/mol):

isomer	enthalpy above the lowest of these (kJ/mol)
OCC[C@H]1CCCC[C@@H]1F	0.0
CC(C)(C)[C@]1(F)CCOC1	31.2
CC(C)(C)/C=C(\O)CCF	56.4
CC(C)(C)CO/C=C/CF	96.4
OC[C@H](CF)CC1CCC1	118.7